# Molecules heated until they break, 1.5 ps at each temperature, calculated

SMILES	first breaks at (K)	bonds broken	pieces
O=C(P)NC([SiH3])OOC12CC(O)(C1)C2	1800	C–C and O–O	C2H7NO2PSi and C5H7O2
CC(C)(C)SSc1cc(SSC(C)(C)C)c(SSC(C)(C)C)c(SSC(C)(C)C)c1	3200	C–C, C–S and S–S	C14H20S5, C4H9S2, C3H6S and CH3
CC(C)(c1ccc(C=O)cc1)S(=O)(=O)C(=O)OOPC=O	1000	2 C–S and O–O	C10H11O, CH2O2P, SO2 and CO2 (carbon dioxide)
CC(C)(C)Nc1ccc(O)cc1	none up to 4000	none	C10H15NO
O=C(Br)C12CC3CC(C(=O)Br)(C1)CC(C(=O)Br)(C3)C2	4000	Br–C, 3 C–C and C–H	C12H12Br2O2, CO (carbon monoxide) and HBr (hydrogen bromide)
NBOC1CC12CC2OBN	3200	B–O, 3 C–C and C–H	C4H8BNO, BH4N and CO
B[SiH]1O[Si](B)(B)O[Si](B)(B)O1	1800	2 B–H	B5Si3H9O3 and 2 H
O=C[SiH]([SiH3])NN[SiH2]C12CC(O)(C1)C2	3200	C–C, C–H, 2 C–Si and N–N	C5H7O, Si2H5N, SiH3N, CO and H
CC(C)(C)C12CC(C34CC(C56CC7([SiH3])CC(C#C/N=N/P[N+](=O)[O-])(CC(PC#CS)(C7)C5)C6)(C3)C4)(C1)C2	3200	C–C, C–N, N=O and 2 N–P	C28H38PSSi, PHO, N2 and NO
N#Cc1c(C#N)c(C#N)c2c(C#N)cccc2c1C#N	none up to 4000	none	C15H3N5
C1CC1N=N[SiH2]N=NC1CC1	3200	3 C–C, C–N, N=N, N–Si and Si–H	C3H5, C2H4 (ethylene), CHN, SiHN, N2 and H
BOC(=O)BC(C)(C)C12CC(C(C)(C)BC(=O)OB)(C1)C2	1800	2 B–C and 2 C–O	C11H24B4O2 and 2 CO


SMILES	first breaks at (K)	bonds broken	pieces
N#CC(F)(F)c1cc2ccc3c(NC=O)ccc4ccc(c1C(=O)OC(F)(F)C(=O)O)c2c43	3200	C–F and C–O	C20H9F3N2O2 and C2HFO3
c1c(C2CC2)c2ccc3cc(C4CC4)c(C4CC4)c4ccc(c1C1CC1)c2c34	3200	C–C and C–H	C28H25 and H
FC(F)(Cl)NNNNC1COCCOC(NNNNC(F)(F)Cl)CO1	1800	N–N	C7H16ClF2N6O3 and CH2ClF2N2
O=[N+]([O-])C12CC(B[SiH2]S)(C1)C2	3200	B–C, 4 C–C, C–N and N–O	C4H8BSSi, CH2O and NO
CC(C)([SiH]1O[Si](C(C)(C)C(F)(F)F)(C(C)(C)C(F)(F)F)O[Si](C(C)(C)C(F)(F)F)(C(C)(C)C(F)(F)F)O1)C(F)(F)F	3200	2 C–Si	C12H19F9O3Si3 and 2 C4H6F3
O=C(O)[SiH2]N=NC12CC3CC(N=N[SiH2]C(=O)O)(C1)CC(N=N[SiH2]C(=O)O)(C3)C2	2500	C–C, C–N and N–Si	C12H19N4O4Si2, CH3O2Si and N2
O=C(OP[N+](=O)[O-])c1cc(C(=O)OP[N+](=O)[O-])c2c(C(=O)OP[N+](=O)[O-])ccc(C(=O)OP[N+](=O)[O-])c2c1	2500	C–C, N=O, N–O, 3 N–P and O–P	C13H7NO9P3, NO2, CO2 (carbon dioxide), PHO and 2 NO
c1cc2ccc3cccc4ccc(c1)c2c34	none up to 4000	none	C16H10
CC(C)(NPC(F)(F)F)[PH]1=NP(C(C)(C)NPC(F)(F)F)(C(C)(C)NPC(F)(F)F)=NP(C(C)(C)NPC(F)(F)F)(C(C)(C)NPC(F)(F)F)=N1	3200	C–C, C–H, 3 C–P, N=P, 2 N–H and N–P	C8H17F6N5P5, 2 C4H7F3NP, C2H4N, CHF3P, CH3 and 2 H
CC(C)(C)/N=N/CC1CC(C/N=N/C(C)(C)C)CC(C/N=N/C(C)(C)C)C1	3200	C–C, 2 C–H and 4 C–N	C12H21N2, 2 C4H8, CH3, 2 N2 and 2 H
FC(F)(Cl)[SiH2]OOC1CC12CC2OO[SiH2]C(F)(F)Cl	1800	C–C and O–O	C6H8ClF2O3Si and CH2ClF2OSi
O=C[Si]1(C=O)O[Si](C=O)(C=O)O[Si](C=O)(C=O)O1	3200	C–Si	C5H5O8Si3 and CHO
NOC(=O)OC(=O)[SiH2]COOC(=O)NC12CC3CC(CC(C3)C1)C2	1800	C–O and C–Si	C13H22N2O6Si and CO
BC(F)(F)C(C)(C)c1cc(C=C)c2ccc3c(C(=O)C(C)(C)N)c(SC(=O)Br)cc4ccc1c2c43	2500	B–C, C–C and C–F	C27H23BrFNO2S and BH2F
PC12CC3CC(C1)CC(S)(C3)C2	none up to 4000	none	C10H17PS
C(=CC12CC(C=Cc3ccccc3)(C1)C2)c1ccccc1	none up to 4000	none	C21H20
C[SiH2]NC(=O)POC1CC1	3200	C–O, C–P, N–H and P–H	C2H5NOSi, C3H5, PO and H2
[SiH3]OOC12CC(C=CC34C5C6C7C5C3C7(C=CC35CC(OO[SiH3])(C3)C5)C64)(C1)C2	2500	7 C–C, 2 O–O and 2 Si–H	C22H23O3Si, SiH3O and H2
CC(C)([SiH2][Si]1(OOc2ccccc2)O[SiH2]O[Si](C(=O)NC2CCCCC2)(C23CC4CC(CC(C4)C2)C3)O1)C(F)(F)Cl	1800	O–O	C21H37ClF2NO5Si4 and C6H5O
Sc1ccc(NN[SiH2]C23CC([SiH2]NNc4ccc(S)cc4)(C2)C3)cc1	3200	2 C–C and C–Si	C11H15N2SSi and C6H9N2SSi


SMILES                                                                                     first breaks at (K)  bonds broken                  pieces
Bc1ccc(C23C4(CC(C)(C)S)C5(OC)C6(OOC(F)(F)F)C(P)(C2(OOC#N)C46[SiH2]C(F)(F)F)C53C(=O)OO)cc1  1000                 2 C–C and O–O                 C22H23BF6O7PSSi and CNO
CS(=O)(=O)OBC(F)(F)N=[N+]=[N-]                                                             3200                 B–C, C–F, C–S and N=N         BHSO3F, CH3, CFN and N2 (nitrogen)
[N-]=[N+]=NNNc1ccc(NNN=[N+]=[N-])c(NNN=[N+]=[N-])c1                                        1800                 2 N=N, N–H and 3 N–N          C6H7N4, N3, HN2, 3 N2 (nitrogen) and H
N#COO[PH]1=N[PH](OOC#N)=NP(OOC#N)(OOC#N)=N1                                                1000                 O–O                           C3H2N6O7P3 and CNO
COB[Si](BOC)(BOC)[Si](BOC)(BOC)BOC                                                         3200                 B–H, 2 B–Si, 2 C–O and Si–Si  C2H9B3O3Si, C2H8B2O2, 2 CH3 and BSiHO
C1CC1[SiH](C1CC1)[Si](C1CC1)(C1CC1)C1CC1                                                   3200                 Si–H and Si–Si                C9H16Si and C6H10Si
CC(C)(C)N=NC12CC(N=NC(C)(C)C)(C1)C2                                                        2500                 4 C–N                         2 C4H9, C5H6 and 2 N2
FC(F)(F)c1ccc(C(F)(F)F)s1                                                                  none up to 4000      none                          C6H2F6S
c1ccc(Nc2c(Nc3ccccc3)c(Nc3ccccc3)c(Nc3ccccc3)c(Nc3ccccc3)c2Nc2ccccc2)cc1                   4000                 3 C~C, C–H, 5 C–N and 2 N–H   C12H8N4, C6H7N, C6H6N, 2 C6H5, C6H4 and H
C1CCC([PH]2=NP(C3CCCCC3)(C3CCCCC3)=NP(C3CCCCC3)(C3CCCCC3)=N2)CC1                           2500                 C–P                           C24H45N3P3 and C6H11
ClNNc1ccc(NNCl)c(NNCl)c1                                                                   1800                 Cl–N and N–H                  C6H8Cl2N6 and HCl (hydrogen chloride)
CC(C)(C)S(=O)(=O)C=CONNc1ccccc1                                                            1000                 N–H and N–O                   C6H12O3S and C6H6N2
NC#CC=CC12C3C4C1C1(C=CC#CN)C2C3(C=CC#CN)C41C=CC#CN                                         none up to 4000      none                          C24H20N4
CC(C)(C)OO[SiH2][SiH2]c1csc([SiH2][SiH2]OOC(C)(C)C)c1                                      2500                 C–C and O–O                   C8H19O3SSi4, C3H6O and CH3
FC(F)(F)C(F)(F)c1cc2ccc3cccc4ccc(c1C(F)(F)C(F)(F)F)c2c34                                   3200                 C–C                           C18H8F5 and C2F5
C=CC(=O)C12CC(CC34CC(C(=O)C=C)(C3)C4)(C1)C2                                                4000                 9 C–C and 2 C–H               C6H8, C3H4, 2 C2H3, 2 CO, C2 and 2 H
CC(C)(C#CC(F)F)C1CCCC(C#CO)C1                                                              2500                 C–C                           C8H11O and C6H7F2
BrC12CC(PPC34CC(PPC56CC(Br)(C5)C6)(C3)C4)(C1)C2                                            3200                 Br–C, 3 C–C, C–H and 2 C–P    C15H20BrP2, H2P2 and Br
CBCc1cc(C(=O)OC#CN=[N+]=[N-])c2cc(SSO)c(F)cc2c1COOC                                        2500                 C–H, C–O, C≡C, N=N and O–O    C14H11BFO3S2, CH3O, CHN, CO (carbon monoxide) and N2
O=C(N[SiH2]C1CCCCC1)C1CC(C(=O)N[SiH2]C2CCCCC2)CC(C(=O)N[SiH2]C2CCCCC2)C1                   4000                 2 C–C, C–Si and N–H           C14H26N2O2Si2, C7H14NOSi and C6H11


SMILES	first breaks at (K)	bonds broken	pieces
O=COc1ccc(OOC2CC(OOc3ccc(OC=O)cc3)CC(OOc3ccc(OC=O)cc3)C2)cc1	1800	2 C–C, C–H and 3 O–O	3 C7H5O3, C4H6O2 and C2H3O
O=C(C#CC1CC(C(=O)O)C1)/N=N/C12CC3CC(CC(C3)C1)C2	2500	2 C–N	C10H15, C8H7O3 and N2 (nitrogen)
FC(F)c1cc2ccc3c(C(F)F)cc(C(F)F)c4ccc(c1C(F)F)c2c34	4000	C–C	C19H9F6 and CHF2
O=C(O)BCc1cc(NO)cc2ccccc12	4000	B–C, C–H, C–O and N–O	C11H10BN, CO (carbon monoxide) and 2 HO
FC(F)(F)POOc1ccc2c(c1)C1c3ccccc3C2c2cc(OOPC(F)(F)F)ccc21	1000	2 O–O	C20H12O2 and 2 CHF3OP
OBN[SiH](NBO)[Si](NBO)(NBO)NBO	none up to 4000	none	B5Si2H16N5O5
ONNNB1NBN(NNNO)B(NNNO)N1	2500	N–H, N–N, N–O and O–H	B3H11N10O, H2N2O and H2O (water)
C=CCC12C3C4(OOS[SiH2]NO)C5C3(SSPC(=O)O)C1(NO)C5(Br)C42OC(=O)SSS	1000	C–C and O–O	C13H12BrNO6PS5 and SiH4NSO2
ONCCC(F)(F)C1COCCOC(BOC23CC(C2)C3)CO1	2500	B–C, C–C and C–O	C9H16F2NO4, C5H7 and BHO
NNNSSS(=O)(=O)SSNNN	1800	N–N and 2 S–S	H4N3S2, H3N2, HNS2 and SO2
C1CCC(N=N[SiH](N=NC2CCCCC2)N=NC2CCCCC2)CC1	1800	C–N and N–Si	C12H23N4Si, C6H11 and N2
CC(C)(C=CN(C=CC(C)(C)C1CCCCC1)C=CC(C)(C)C1CCCCC1)C1CCCCC1	3200	C–C and C–N	C16H27N, C11H19 and C6H11